## Geometry, calculated (isolated molecules, Å, at the energy minimum)

### NCC(=O)O/N=C\c1ccc([N+](=O)[O-])cc1, C9H9N3O4

Rotational constants (GHz): 1.743, 0.188, 0.170

25
C9H9N3O4
N -4.283 3.286 -0.105
C -3.129 2.543 -0.554
C -2.539 1.637 0.511
O -2.962 1.520 1.623
O -1.427 0.892 0.190
N -1.013 1.066 -1.139
C 0.044 0.394 -1.409
C 0.903 -0.497 -0.619
C 2.017 -1.006 -1.301
C 2.919 -1.854 -0.679
C 2.689 -2.189 0.645
N 3.636 -3.086 1.322
O 4.582 -3.502 0.670
O 3.418 -3.359 2.492
C 1.599 -1.709 1.353
C 0.702 -0.860 0.720
H -5.001 2.648 0.212
H -4.041 3.843 0.703
H -3.383 1.937 -1.421
H -2.350 3.224 -0.894
H 0.346 0.539 -2.440
H 2.178 -0.731 -2.334
H 3.779 -2.249 -1.193
H 1.462 -2.000 2.382
H -0.146 -0.486 1.265

### NCC(=O)O/N=C/c1ccco1, C7H8N2O3

Rotational constants (GHz): 2.818, 0.375, 0.332

20
C7H8N2O3
N 2.722 3.277 0.024
C 1.749 2.212 0.105
C 0.765 2.373 1.251
O 0.763 3.286 2.024
O -0.192 1.407 1.420
N -0.118 0.380 0.455
C -1.047 -0.467 0.692
C -1.219 -1.629 -0.139
C -2.133 -2.639 -0.062
C -1.840 -3.523 -1.142
C -0.775 -2.980 -1.786
O -0.382 -1.827 -1.190
H 3.221 3.350 0.901
H 2.249 4.163 -0.089
H 2.248 1.250 0.213
H 1.187 2.143 -0.824
H -1.733 -0.334 1.522
H -2.912 -2.732 0.675
H -2.348 -4.432 -1.405
H -0.205 -3.278 -2.646